## Conformers, computed (isolated molecules, atoms numbered as in the SMILES, hydrogens last, from a machine-learned potential, ±0.1 kcal/mol)

### C[C@H](OC(F)(F)F)C(=O)OCc1nonc1C(=O)O

conformer: shape, energy above the lowest (kcal/mol)
1: C1-C2-O3-C4 155°; C2-O3-C4-F5 173°; C1-C2-C8-O9 90°; C2-C8-O10-C11 173°; C8-O10-C11-C12 -160°, 0.00
2: C1-C2-O3-C4 125°; C2-O3-C4-F5 180°; C1-C2-C8-O9 -38°; C2-C8-O10-C11 167°; C8-O10-C11-C12 -138°, 0.07
3: C1-C2-O3-C4 157°; C2-O3-C4-F5 175°; C1-C2-C8-O9 -89°; C2-C8-O10-C11 -177°; C8-O10-C11-C12 67°, 0.28
4: C1-C2-O3-C4 157°; C2-O3-C4-F5 -68°; C1-C2-C8-O9 -89°; C2-C8-O10-C11 -178°; C8-O10-C11-C12 -67°, 0.62
5: C1-C2-O3-C4 153°; C2-O3-C4-F5 52°; C1-C2-C8-O9 92°; C2-C8-O10-C11 173°; C8-O10-C11-C12 -77°; hydrogen bond O19-H···N15 2.23 Å, 0.67

### C[C@H](OC(F)(F)F)[C@@H](O)CC1CCCCC1

1: C1-C2-O3-C4 101°; C2-O3-C4-F5 65°; C1-C2-C8-O9 172°; C2-C8-O9-H22 -53°; C2-C8-C10-C11 161°; C10 on C11 equatorial, 0.00
2: C1-C2-O3-C4 125°; C2-O3-C4-F5 -62°; C1-C2-C8-O9 -68°; C2-C8-O9-H22 -77°; C2-C8-C10-C11 167°; C10 on C11 equatorial, 0.04
3: C1-C2-O3-C4 122°; C2-O3-C4-F5 -61°; C1-C2-C8-O9 -67°; C2-C8-O9-H22 -75°; C2-C8-C10-C11 173°; C10 on C11 equatorial, 0.05
4: C1-C2-O3-C4 99°; C2-O3-C4-F5 -55°; C1-C2-C8-O9 179°; C2-C8-O9-H22 -55°; C2-C8-C10-C11 -178°; C10 on C11 equatorial, 0.24
5: C1-C2-O3-C4 130°; C2-O3-C4-F5 179°; C1-C2-C8-O9 -73°; C2-C8-O9-H22 173°; C2-C8-C10-C11 64°; C10 on C11 equatorial, 0.53

### C[C@H](OC(F)(F)F)[C@H]1CCCO[C@H]1/C=N/O

1: C1-C2-O3-C4 104°; C2-O3-C4-F5 -57°; C1-C2-C8-C9 -174°; O12-C13-C14-N15 134°; C14-N15-O16-H30 179°; C2 on C8 equatorial; C14 on C13 axial, 0.00
2: C1-C2-O3-C4 104°; C2-O3-C4-F5 -58°; C1-C2-C8-C9 179°; O12-C13-C14-N15 -119°; C14-N15-O16-H30 -179°; C2 on C8 equatorial; C14 on C13 axial, 0.72
3: C1-C2-O3-C4 93°; C2-O3-C4-F5 61°; C1-C2-C8-C9 149°; O12-C13-C14-N15 -139°; C14-N15-O16-H30 -178°; C2 on C8 axial; C14 on C13 equatorial, 1.87
4: C1-C2-O3-C4 101°; C2-O3-C4-F5 -177°; C1-C2-C8-C9 176°; O12-C13-C14-N15 -161°; C14-N15-O16-H30 -178°; C2 on C8 axial; C14 on C13 equatorial, 1.90
5: C1-C2-O3-C4 99°; C2-O3-C4-F5 62°; C1-C2-C8-C9 68°; O12-C13-C14-N15 -147°; C14-N15-O16-H30 -178°; C2 on C8 axial; C14 on C13 equatorial, 2.64

### C[C@H](OC(F)(F)F)[C@@H]1CCCO[C@H]1/C=N/O

1: C1-C2-O3-C4 126°; C2-O3-C4-F5 179°; C1-C2-C8-C9 60°; O12-C13-C14-N15 -130°; C14-N15-O16-H30 -178°; C2 on C8 equatorial; C14 on C13 equatorial, 0.00
2: C1-C2-O3-C4 125°; C2-O3-C4-F5 59°; C1-C2-C8-C9 68°; O12-C13-C14-N15 122°; C14-N15-O16-H30 179°; C2 on C8 equatorial; C14 on C13 equatorial, 1.34
3: C1-C2-O3-C4 99°; C2-O3-C4-F5 -177°; C1-C2-C8-C9 -165°; O12-C13-C14-N15 -117°; C14-N15-O16-H30 -179°; C2 on C8 equatorial; C14 on C13 equatorial, 1.59
4: C1-C2-O3-C4 87°; C2-O3-C4-F5 -68°; C1-C2-C8-C9 -46°; O12-C13-C14-N15 -114°; C14-N15-O16-H30 179°; C2 on C8 equatorial; C14 on C13 equatorial, 1.75

### C[C@H](OC(F)(F)F)O[C@]1(NCc2cccnc2)CCCO1

1: C1-C2-O3-C4 102°; C2-O3-C4-F5 -57°; C1-C2-O8-C9 -154°; C2-O8-C9-N10 -69°; O8-C9-N10-C11 -49°, 0.00
2: C1-C2-O3-C4 106°; C2-O3-C4-F5 63°; C1-C2-O8-C9 -162°; C2-O8-C9-N10 52°; O8-C9-N10-C11 73°, 0.36
3: C1-C2-O3-C4 106°; C2-O3-C4-F5 66°; C1-C2-O8-C9 -162°; C2-O8-C9-N10 -84°; O8-C9-N10-C11 161°; hydrogen bond N10-H···O3 2.21 Å, 0.64
4: C1-C2-O3-C4 -45°; C2-O3-C4-F5 -44°; C1-C2-O8-C9 -154°; C2-O8-C9-N10 64°; O8-C9-N10-C11 71°, 0.88
5: C1-C2-O3-C4 -46°; C2-O3-C4-F5 -164°; C1-C2-O8-C9 -144°; C2-O8-C9-N10 67°; O8-C9-N10-C11 178°, 2.17

### C[C@H](OC(F)(F)F)O[C@]12CCS[C@H]1CCN2

1: C1-C2-O3-C4 105°; C2-O3-C4-F5 -57°; C1-C2-O8-C9 -165°; C2-O8-C9-C10 -85°, 0.00
2: C1-C2-O3-C4 110°; C2-O3-C4-F5 -54°; C1-C2-O8-C9 -164°; C2-O8-C9-C10 -91°, 2.51
3: C1-C2-O3-C4 163°; C2-O3-C4-F5 -52°; C1-C2-O8-C9 -122°; C2-O8-C9-C10 -175°, 3.73